# Calculated reaction enthalpies from bond strengths (gas phase, 298.15 K, bond dissociation enthalpies in kcal/mol, from a machine-learned potential, ±0.6 kcal/mol)

C=CC(OC(C)=O)C(C)C + ClCl -> C=CC(OC(=O)CCl)C(C)C + Cl; broken C-H in C=CC(OC(C)=O)C(C)C 98.1, Cl-Cl in ClCl 57.8; formed C-Cl in C=CC(OC(=O)CCl)C(C)C 76.6, H-Cl in Cl 103.0; ΔH 155.9 - 179.6 = -23.7 kcal/mol

O=C(NCC(F)(F)F)OCCc1ccccc1 + CCl -> C + O=C(NCC(F)(F)F)OCCc1ccc(Cl)cc1; broken H-C in O=C(NCC(F)(F)F)OCCc1ccccc1 112.9, C-Cl in CCl 83.6; formed H-C in C 104.7, C-Cl in O=C(NCC(F)(F)F)OCCc1ccc(Cl)cc1 96.7; ΔH 196.5 - 201.4 = -4.9 kcal/mol

C#Cc1cnc(CO)cn1 + N -> C#CN + OCc1cnccn1; broken C-C in C#Cc1cnc(CO)cn1 134.1, N-H in N 107.2; formed C-N in C#CN 120.8, C-H in OCc1cnccn1 108.7; ΔH 241.3 - 229.5 = 11.8 kcal/mol

NC(=O)NOc1ccccc1 + OO -> O=C(O)NOc1ccccc1 + NO; broken C-N in NC(=O)NOc1ccccc1 100.5, O-O in OO 50.1; formed C-O in O=C(O)NOc1ccccc1 107.3, N-O in NO 63.6; ΔH 150.6 - 170.9 = -20.3 kcal/mol